**Enthalpies of isomers (computed, gas phase, 298.15 K)**

**C8H13NO2 (±0.2 kcal/mol)**

| isomer | enthalpy above the lowest of these (kcal/mol) |
| --- | --- |
| O[C@H]1N[C@H]2CC[C@]23CCO[C@H]13 | 0.0 |
| O[C@H]1N[C@H]2CC[C@@]23CCO[C@@H]13 | 27.6 |
| O[C@H]1N[C@@H]2CC[C@]23CCO[C@H]13 | 29.3 |

**C10H14N2O2 (±0.6 kcal/mol)**

| isomer | enthalpy above the lowest of these (kcal/mol) |
| --- | --- |
| NC[C@H](Cc1ccc(N)cc1)C(=O)O | 0.0 |
| CC(C)(C)N(C(=O)O)c1ccncc1 | 4.0 |
| NCOC(=O)[C@H](N)Cc1ccccc1 | 10.0 |
| NCCNC(=O)c1cccc(CO)c1 | 12.7 |
| COCNC(=O)NCc1ccccc1 | 14.3 |
| COCNC(=O)[C@H](N)c1ccccc1 | 18.5 |
| COC(=O)CNc1cccc(CN)c1 | 19.1 |
| COCNC(=O)c1cccc(CN)c1 | 20.7 |
| Nc1ccc([C@H](CCCO)N=O)cc1 | 70.1 |
| C#Cc1oc(C(C)C)nc1OCNC | 73.8 |
| N[C@H](CCc1ccccc1)C[N+](=O)[O-] | 76.3 |
| CN(C)CCc1cccc([N+](=O)[O-])c1 | 89.2 |

**C8H11NO2S (±0.2 kcal/mol)**

| isomer | enthalpy above the lowest of these (kcal/mol) |
| --- | --- |
| C=C[C@H](S/C=C/C(=C)C)[N+](=O)[O-] | 0.0 |
| C=C[C@H](S/C=C\C(=C)C)[N+](=O)[O-] | 2.5 |